Conformers, computed (gas phase, atoms numbered as in the SMILES, hydrogens last, ±0.1 kcal/mol)

**FC(F)(F)[C@@H]1CC[C@@H](F)CC1**

conformer: shape, energy above the lowest (kcal/mol)
- 1: F1-C2-C5-C6 -58°; C2 on C5 equatorial; F9 on C8 equatorial, 0.00
- 2: F1-C2-C5-C6 -57°; C2 on C5 axial; F9 on C8 axial, 1.35
- 3: F1-C2-C5-C6 66°, 4.76

**N#C[C@@H]1CC[C@H](C#N)CC1**

- 1: C2 on C3 axial; C7 on C6 equatorial, 0.00
- 2: differs in other angles, 6.40

**N#C[C@@H]1CC[C@@H](C#N)CC1**

- 1: C2 on C3 axial; C7 on C6 axial, 0.00
- 2: C2 on C3 equatorial; C7 on C6 equatorial, 1.21
- 3: differs in other angles, 6.85
- 4: differs in other angles, 7.11

**N#C[C@@H]1CC[C@H](C(F)(F)F)CC1**

- 1: C5-C6-C7-F8 178°; C2 on C3 axial; C7 on C6 equatorial, 0.00
- 2: C5-C6-C7-F8 176°; C2 on C3 equatorial; C7 on C6 axial, 2.13
- 3: C5-C6-C7-F8 -178°, 6.02

**N#C[C@@H]1CC[C@@H](C(F)(F)F)CC1**

- 1: C5-C6-C7-F8 -58°; C2 on C3 equatorial; C7 on C6 equatorial, 0.00
- 2: C5-C6-C7-F8 -54°, 5.46
- 3: C5-C6-C7-F8 66°, 5.70

**N#C[C@@H]1CC[C@H](F)CC1**

- 1: C2 on C3 equatorial; F7 on C6 axial, 0.00
- 2: C2 on C3 axial; F7 on C6 equatorial, 0.22
- 3: differs in other angles, 6.80